Vibrations, calculated (isolated molecules, harmonic)

CO[C@@H](NC(=O)[C@]1(OC)C[C@H](C(F)(F)F)CS1)c1nnon1, C10H13F3N4O4S:

Vibrational wavenumbers, cm⁻¹: 14, 23, 36, 42, 51, 72, 80, 86, 103, 118, 134, 142, 153, 183, 211, 218, 235, 253, 270, 288, 323, 338, 366, 389, 401, 445, 463, 477, 538, 570, 576, 580, 611, 618, 663, 675, 689, 724, 760, 769, 775, 858, 862, 904, 926, 958, 961, 998, 1027, 1048, 1053, 1083, 1100, 1123, 1132, 1144, 1146, 1157, 1176, 1183, 1187, 1211, 1220, 1228, 1236, 1268, 1270, 1283, 1303, 1324, 1367, 1389, 1398, 1422, 1472, 1477, 1483, 1484, 1497, 1498, 1508, 1512, 1519, 1537, 1606, 1765, 3028, 3030, 3051, 3065, 3078, 3092, 3097, 3112, 3129, 3144, 3158, 3163, 3610
Zero-point energy: 667.1 kJ/mol
Entropy at 298.15 K (vibrations below 60 cm^-1 counted as 60): 649.1 J/(mol K)
Rotational constants (GHz): 0.543, 0.121, 0.113

Nc1ccc(C[C@@H](Br)CF)cc1, C9H11BrFN:

Vibrational wavenumbers, cm⁻¹: 35, 61, 72, 130, 164, 202, 234, 278, 316, 332, 372, 406, 420, 428, 505, 592, 635, 651, 664, 728, 787, 832, 837, 858, 906, 931, 959, 977, 1034, 1037, 1064, 1093, 1130, 1146, 1195, 1202, 1231, 1243, 1267, 1306, 1345, 1346, 1361, 1382, 1425, 1473, 1480, 1514, 1561, 1633, 1658, 1676, 3045, 3080, 3097, 3112, 3145, 3168, 3170, 3184, 3189, 3567, 3669
Zero-point energy: 487.7 kJ/mol
Entropy at 298.15 K (vibrations below 60 cm^-1 counted as 60): 456.7 J/(mol K)
Rotational constants (GHz): 1.044, 0.403, 0.325

CC(C)c1n[nH]cc1S(C)(=O)=O, C7H12N2O2S:

Vibrational wavenumbers, cm⁻¹: 45, 59, 112, 124, 151, 210, 226, 234, 262, 286, 297, 331, 338, 403, 430, 518, 542, 558, 566, 666, 670, 748, 786, 856, 905, 937, 952, 973, 977, 981, 1062, 1083, 1108, 1144, 1178, 1195, 1231, 1297, 1335, 1337, 1353, 1376, 1402, 1418, 1428, 1460, 1462, 1483, 1495, 1497, 1499, 1511, 1527, 1570, 3037, 3043, 3049, 3059, 3114, 3119, 3130, 3136, 3164, 3176, 3279, 3680
Zero-point energy: 511.9 kJ/mol
Entropy at 298.15 K (vibrations below 60 cm^-1 counted as 60): 460.0 J/(mol K)
Rotational constants (GHz): 1.208, 0.698, 0.538